Computed geometry and vibrations (gas phase, Å, at the energy minimum)

C[C@]1(CCC[C@H]2CCCS2)O[C@H]1OC(F)(F)F, C11H17F3O2S:

34
C[C@]1(CCC[C@H]2CCCS2)O[C@H]1OC(F)(F)F
C -0.28 -0.81 3.30
C -0.81 -0.76 1.90
C -0.18 -1.69 0.89
C 1.33 -1.50 0.74
C 1.76 -0.10 0.32
C 1.14 0.39 -0.98
C 1.62 1.76 -1.40
C 1.29 1.90 -2.88
C 1.83 0.64 -3.55
S 1.54 -0.72 -2.38
O -1.09 0.59 1.42
C -2.16 -0.26 1.68
O -2.86 -0.75 0.56
C -3.90 0.01 0.17
F -3.54 1.25 -0.14
F -4.44 -0.56 -0.89
F -4.84 0.11 1.12
H -0.85 -0.16 3.96
H -0.32 -1.83 3.69
H 0.76 -0.48 3.32
H -0.68 -1.56 -0.07
H -0.39 -2.71 1.21
H 1.83 -1.77 1.68
H 1.68 -2.22 -0.01
H 2.84 -0.08 0.22
H 1.49 0.62 1.11
H 0.05 0.41 -0.87
H 2.70 1.83 -1.26
H 1.15 2.54 -0.80
H 0.20 1.94 -3.01
H 1.71 2.80 -3.32
H 1.33 0.42 -4.49
H 2.90 0.73 -3.74
H -2.82 0.02 2.50

Vibrational wavenumbers, cm⁻¹: 15, 23, 36, 53, 66, 82, 102, 139, 159, 187, 202, 250, 255, 274, 334, 348, 380, 402, 412, 443, 467, 504, 526, 547, 579, 622, 637, 668, 694, 701, 707, 777, 836, 858, 884, 901, 903, 922, 950, 967, 983, 1022, 1034, 1048, 1069, 1086, 1096, 1125, 1130, 1138, 1152, 1187, 1191, 1210, 1220, 1249, 1268, 1284, 1299, 1303, 1311, 1317, 1337, 1347, 1357, 1371, 1394, 1403, 1414, 1424, 1477, 1481, 1484, 1488, 1491, 1497, 1508, 1509, 1530, 3022, 3028, 3036, 3044, 3047, 3048, 3065, 3066, 3076, 3081, 3093, 3101, 3119, 3123, 3126, 3136, 3163
Zero-point energy: 726.3 kJ/mol
Entropy at 298.15 K (vibrations below 60 cm^-1 counted as 60): 562.6 J/(mol K)
Rotational constants (GHz): 0.564, 0.250, 0.202

C[C@]1(CCC[C@@H]2CCCS2)O[C@H]1OC(F)(F)F, C11H17F3O2S:

34
C[C@]1(CCC[C@@H]2CCCS2)O[C@H]1OC(F)(F)F
C 0.62 2.26 -2.73
C -0.24 2.05 -1.51
C -1.24 0.93 -1.56
C -0.62 -0.45 -1.80
C 0.31 -0.91 -0.68
C -0.41 -1.28 0.61
C 0.55 -1.67 1.74
C 0.89 -3.14 1.56
C -0.44 -3.86 1.40
S -1.49 -2.75 0.38
O -0.75 3.29 -0.93
C 0.23 2.58 -0.24
O -0.19 1.93 0.94
C 0.02 2.61 2.08
F -0.50 1.92 3.07
F 1.33 2.78 2.32
F -0.52 3.82 2.06
H -0.01 2.37 -3.61
H 1.28 1.40 -2.88
H 1.22 3.15 -2.62
H -1.94 1.15 -2.37
H -1.82 0.93 -0.64
H -1.42 -1.18 -1.92
H -0.07 -0.44 -2.74
H 0.89 -1.78 -1.02
H 1.03 -0.12 -0.45
H -1.05 -0.46 0.93
H 1.44 -1.03 1.71
H 0.06 -1.52 2.70
H 1.50 -3.28 0.66
H 1.45 -3.54 2.41
H -0.92 -4.01 2.36
H -0.35 -4.81 0.89
H 1.19 3.07 -0.12

Vibrational wavenumbers, cm⁻¹: 22, 26, 38, 43, 71, 72, 97, 134, 153, 181, 208, 232, 262, 300, 339, 342, 380, 408, 426, 445, 466, 497, 524, 546, 569, 624, 668, 677, 685, 700, 716, 799, 826, 856, 885, 894, 903, 909, 946, 958, 998, 1000, 1023, 1047, 1068, 1074, 1096, 1116, 1120, 1138, 1166, 1175, 1188, 1205, 1209, 1244, 1271, 1276, 1293, 1298, 1306, 1311, 1340, 1345, 1360, 1367, 1391, 1394, 1404, 1422, 1479, 1483, 1488, 1490, 1492, 1504, 1506, 1508, 1534, 3017, 3039, 3042, 3046, 3050, 3051, 3063, 3073, 3080, 3090, 3102, 3109, 3117, 3123, 3127, 3138, 3157
Zero-point energy: 726.0 kJ/mol
Entropy at 298.15 K (vibrations below 60 cm^-1 counted as 60): 563.1 J/(mol K)
Rotational constants (GHz): 0.556, 0.277, 0.211

C[C@]1(CCC[C@@H]2CCCS2)O[C@@H]1OC(F)(F)F, C11H17F3O2S:

34
C[C@]1(CCC[C@@H]2CCCS2)O[C@@H]1OC(F)(F)F
C -0.96 -2.47 2.21
C -0.50 -2.40 0.78
C -1.02 -1.26 -0.06
C -0.55 0.11 0.42
C -1.05 1.23 -0.48
C -0.55 2.60 -0.04
C -1.09 3.74 -0.91
C -0.16 3.89 -2.11
C 1.24 3.95 -1.53
S 1.28 2.73 -0.18
O -0.48 -3.68 0.09
C 0.73 -3.05 0.38
O 1.51 -3.63 1.39
C 2.44 -4.51 0.96
F 1.91 -5.50 0.24
F 3.03 -5.03 2.02
F 3.37 -3.93 0.20
H -0.58 -3.36 2.69
H -0.61 -1.59 2.76
H -2.05 -2.48 2.24
H -0.70 -1.42 -1.09
H -2.12 -1.30 -0.06
H 0.54 0.12 0.45
H -0.90 0.28 1.44
H -0.74 1.04 -1.51
H -2.14 1.24 -0.46
H -0.81 2.76 1.00
H -1.08 4.67 -0.33
H -2.12 3.54 -1.20
H -0.26 3.02 -2.76
H -0.39 4.78 -2.69
H 2.01 3.69 -2.25
H 1.46 4.94 -1.13
H 1.32 -2.72 -0.47

Vibrational wavenumbers, cm⁻¹: 15, 20, 30, 51, 69, 77, 99, 121, 141, 154, 187, 215, 240, 254, 297, 336, 373, 399, 424, 442, 482, 497, 510, 554, 573, 624, 673, 679, 688, 701, 750, 756, 842, 853, 865, 894, 906, 912, 965, 987, 994, 1018, 1046, 1052, 1074, 1078, 1088, 1115, 1119, 1146, 1162, 1175, 1186, 1210, 1236, 1260, 1270, 1278, 1288, 1297, 1308, 1312, 1337, 1342, 1347, 1368, 1378, 1388, 1412, 1428, 1479, 1481, 1488, 1488, 1492, 1503, 1507, 1512, 1536, 3009, 3024, 3033, 3042, 3049, 3051, 3055, 3063, 3064, 3074, 3090, 3092, 3105, 3122, 3128, 3160, 3164
Zero-point energy: 724.8 kJ/mol
Entropy at 298.15 K (vibrations below 60 cm^-1 counted as 60): 572.5 J/(mol K)
Rotational constants (GHz): 0.826, 0.143, 0.132

C=C(CN)CO/C=C/OC(C)=O, C8H13NO3:

25
C=C(CN)CO/C=C/OC(C)=O
C 0.23 3.30 1.82
C 0.13 2.08 1.30
C -0.66 1.81 0.04
N -1.77 0.91 0.32
C 0.78 0.91 1.98
O 1.92 0.43 1.25
C 1.74 -0.59 0.38
C 0.59 -1.18 0.05
O 0.65 -2.26 -0.84
C -0.33 -2.29 -1.77
C -0.17 -3.48 -2.66
O -1.19 -1.45 -1.85
H 0.79 3.48 2.72
H -0.25 4.15 1.35
H -0.96 2.77 -0.39
H -0.01 1.32 -0.69
H -2.54 1.41 0.73
H -2.10 0.47 -0.53
H 0.07 0.10 2.15
H 1.18 1.23 2.94
H 2.67 -0.91 -0.06
H -0.40 -0.91 0.39
H 0.07 -4.37 -2.08
H 0.65 -3.30 -3.35
H -1.09 -3.63 -3.22

Vibrational wavenumbers, cm⁻¹: 38, 40, 58, 75, 88, 150, 157, 194, 207, 274, 284, 336, 365, 382, 403, 456, 505, 598, 608, 640, 692, 723, 820, 830, 856, 920, 937, 954, 961, 968, 996, 1016, 1053, 1072, 1082, 1140, 1186, 1217, 1284, 1289, 1322, 1338, 1345, 1360, 1388, 1411, 1415, 1463, 1482, 1488, 1509, 1514, 1652, 1702, 1726, 1795, 3012, 3065, 3066, 3086, 3126, 3141, 3144, 3182, 3208, 3230, 3230, 3507, 3601
Zero-point energy: 546.4 kJ/mol
Entropy at 298.15 K (vibrations below 60 cm^-1 counted as 60): 484.2 J/(mol K)
Rotational constants (GHz): 1.788, 0.504, 0.413

N#CC/N=C/C=C\CCl, C6H7ClN2:

16
N#CC/N=C/C=C\CCl
N -2.66 2.33 -2.79
C -2.28 2.13 -1.72
C -1.82 1.86 -0.36
N -0.39 1.60 -0.36
C -0.03 0.43 0.01
C 1.39 0.09 0.05
C 1.89 -1.10 0.38
C 1.12 -2.32 0.75
Cl 1.50 -2.80 2.43
H -2.41 1.03 0.05
H -2.01 2.74 0.25
H -0.76 -0.32 0.31
H 2.06 0.90 -0.22
H 2.97 -1.23 0.39
H 1.40 -3.16 0.12
H 0.04 -2.18 0.70

Vibrational wavenumbers, cm⁻¹: 28, 31, 78, 157, 165, 220, 288, 326, 354, 444, 490, 556, 630, 723, 818, 920, 935, 974, 1002, 1014, 1031, 1061, 1146, 1216, 1255, 1271, 1284, 1358, 1382, 1451, 1484, 1499, 1664, 1708, 2302, 3008, 3045, 3095, 3101, 3167, 3180, 3198
Zero-point energy: 317.4 kJ/mol
Entropy at 298.15 K (vibrations below 60 cm^-1 counted as 60): 414.3 J/(mol K)
Rotational constants (GHz): 4.302, 0.403, 0.394

N#CCC(=O)O/N=C/N, C4H5N3O2:

14
N#CCC(=O)O/N=C/N
N 2.61 -0.90 0.18
C 1.70 -0.83 0.88
C 0.55 -0.75 1.79
C -0.72 -1.30 1.17
O -1.30 -2.26 1.59
O -1.23 -0.65 0.10
N -0.48 0.51 -0.26
C -0.78 0.81 -1.47
N -0.29 1.94 -2.05
H 0.75 -1.36 2.67
H 0.41 0.29 2.07
H -1.47 0.21 -2.05
H 0.49 2.37 -1.58
H -0.23 1.93 -3.05

Vibrational wavenumbers, cm⁻¹: 38, 90, 100, 149, 175, 301, 342, 366, 422, 429, 473, 524, 578, 611, 726, 872, 953, 963, 992, 1001, 1131, 1199, 1301, 1310, 1330, 1386, 1455, 1646, 1724, 1830, 2304, 3093, 3156, 3172, 3588, 3710
Zero-point energy: 259.8 kJ/mol
Entropy at 298.15 K (vibrations below 60 cm^-1 counted as 60): 398.2 J/(mol K)
Rotational constants (GHz): 2.225, 1.233, 0.854